Calculated conformers (isolated molecules, atoms numbered as in the SMILES, hydrogens last, ±0.4 kJ/mol):

C[C@]1(NN)Cc2nncc(NS(=O)(=O)[C@H]3CCc4[nH]ccc43)c2C1

| conformer | shape | ΔE (kJ/mol) |
| --- | --- | --- |
| 1 | C1-C2-N3-N4 -171°; C2-N3-N4-H29 -156°; C9-C10-N11-S12 43°; C10-N11-S12-O13 176°; N11-S12-C15-C16 -75° | 0.00 |
| 2 | C1-C2-N3-N4 174°; C2-N3-N4-H29 146°; C9-C10-N11-S12 -22°; C10-N11-S12-O13 46°; N11-S12-C15-C16 -49° | 14.36 |
| 3 | C1-C2-N3-N4 176°; C2-N3-N4-H29 88°; C9-C10-N11-S12 -24°; C10-N11-S12-O13 56°; N11-S12-C15-C16 -163° | 19.48 |
| 4 | C1-C2-N3-N4 56°; C2-N3-N4-H29 86°; C9-C10-N11-S12 -28°; C10-N11-S12-O13 -146°; N11-S12-C15-C16 -162° | 23.24 |

CO[C@]12CCN[C@H](C(=O)c3ncn[nH]3)[C@H]1CNCS2

| conformer | shape | ΔE (kJ/mol) |
| --- | --- | --- |
| 1 | C1-O2-C3-C4 -55°; N6-C7-C8-O9 129°; C7-C8-C10-N11 -1°; hydrogen bond N6-H···N11 2.26 Å; hydrogen bond N17-H···O2 2.19 Å | 0.00 |
| 2 | C1-O2-C3-C4 -59°; N6-C7-C8-O9 6°; C7-C8-C10-N11 -6° | 0.02 |
| 3 | C1-O2-C3-C4 -164°; N6-C7-C8-O9 7°; C7-C8-C10-N11 -4° | 2.91 |
| 4 | C1-O2-C3-C4 -58°; N6-C7-C8-O9 -100°; C7-C8-C10-N11 13° | 7.00 |
| 5 | C1-O2-C3-C4 -55°; N6-C7-C8-O9 -122°; C7-C8-C10-N11 157°; hydrogen bond N14-H···N6 2.16 Å; hydrogen bond N17-H···O2 2.22 Å | 9.02 |

CO[C@]12CCN[C@@H](C(=O)c3ncn[nH]3)[C@H]1CNCS2

| conformer | shape | ΔE (kJ/mol) |
| --- | --- | --- |
| 1 | C1-O2-C3-C4 173°; N6-C7-C8-O9 22°; C7-C8-C10-N11 3°; O2 on C3 axial; S19 on C3 equatorial; C8 on C7 equatorial; C16 on C15 axial; O2 on C3 equatorial; C4 on C3 axial; C7 on C15 equatorial | 0.00 |
| 2 | C1-O2-C3-C4 -55°; N6-C7-C8-O9 -149°; C7-C8-C10-N11 9°; O2 on C3 axial; S19 on C3 equatorial; C8 on C7 equatorial; C16 on C15 axial; O2 on C3 equatorial; C4 on C3 axial; C7 on C15 equatorial; hydrogen bond N6-H···N11 2.19 Å | 9.90 |
| 3 | C1-O2-C3-C4 173°; N6-C7-C8-O9 0°; C7-C8-C10-N11 5°; O2 on C3 axial; S19 on C3 equatorial; C8 on C7 equatorial; C16 on C15 axial; O2 on C3 equatorial; C4 on C3 axial; C7 on C15 equatorial | 10.48 |
| 4 | C1-O2-C3-C4 -58°; N6-C7-C8-O9 144°; C7-C8-C10-N11 -168°; O2 on C3 axial; S19 on C3 equatorial; C8 on C7 equatorial; C16 on C15 axial; O2 on C3 equatorial; C4 on C3 axial; C7 on C15 equatorial; hydrogen bond N14-H···N6 2.08 Å | 16.84 |

CO[C@]12CCN[C@@H](C(=O)c3ncn[nH]3)[C@@H]1CNCS2

| conformer | shape | ΔE (kJ/mol) |
| --- | --- | --- |
| 1 | C1-O2-C3-C4 -56°; N6-C7-C8-O9 -127°; C7-C8-C10-N11 2°; O2 on C3 axial; S19 on C3 equatorial; C8 on C7 equatorial; C16 on C15 equatorial; O2 on C3 axial; C4 on C3 equatorial; C7 on C15 equatorial; hydrogen bond N6-H···N11 2.28 Å | 0.00 |
| 2 | C1-O2-C3-C4 -56°; N6-C7-C8-O9 113°; C7-C8-C10-N11 0°; O2 on C3 axial; S19 on C3 equatorial; C8 on C7 equatorial; C16 on C15 equatorial; O2 on C3 axial; C4 on C3 equatorial; C7 on C15 equatorial | 0.58 |
| 3 | C1-O2-C3-C4 -55°; N6-C7-C8-O9 49°; C7-C8-C10-N11 0°; O2 on C3 axial; S19 on C3 equatorial; C8 on C7 equatorial; C16 on C15 equatorial; O2 on C3 axial; C4 on C3 equatorial; C7 on C15 equatorial | 1.13 |
| 4 | C1-O2-C3-C4 -56°; N6-C7-C8-O9 -102°; C7-C8-C10-N11 9°; O2 on C3 axial; S19 on C3 equatorial; C8 on C7 equatorial; C16 on C15 equatorial; O2 on C3 axial; C4 on C3 equatorial; C7 on C15 equatorial | 9.55 |

OB(O)[C@H]1CC[C@H]1CCl

| conformer | shape | ΔE (kJ/mol) |
| --- | --- | --- |
| 1 | H10-O1-B2-O3 1°; O1-B2-O3-H11 -176°; O1-B2-C4-C5 -39°; C6-C7-C8-Cl9 170° | 0.00 |
| 2 | H10-O1-B2-O3 1°; O1-B2-O3-H11 -177°; O1-B2-C4-C5 -53°; C6-C7-C8-Cl9 167° | 0.06 |
| 3 | H10-O1-B2-O3 -2°; O1-B2-O3-H11 177°; O1-B2-C4-C5 -157°; C6-C7-C8-Cl9 53° | 1.02 |
| 4 | H10-O1-B2-O3 -3°; O1-B2-O3-H11 3°; O1-B2-C4-C5 -156°; C6-C7-C8-Cl9 54° | 13.80 |

19
OB(O)[C@H]1CC[C@H]1CCl conformer 1, 0.00 kJ/mol
O -1.8408 -0.4652 -0.9673
B -0.9089 0.5062 -1.2017
O -0.9006 1.0716 -2.4448
C 0.0694 0.9208 -0.0398
C -0.6131 0.9806 1.3626
C -0.0851 -0.4374 1.6563
C 0.9508 -0.2359 0.5288
C 1.2669 -1.4249 -0.3356
Cl 2.2516 -0.9261 -1.7511
H -2.3771 -0.6314 -1.7462
H -0.1862 1.6969 -2.5634
H 0.6378 1.8111 -0.3116
H -1.6909 1.1210 1.3880
H -0.1376 1.7252 1.9986
H -0.8198 -1.1911 1.3780
H 0.2940 -0.6468 2.6540
H 1.8770 0.1797 0.9273
H 0.3647 -1.8829 -0.7320
H 1.8479 -2.1713 0.2000

19
OB(O)[C@H]1CC[C@H]1CCl conformer 2, 0.06 kJ/mol
O -0.0476 -1.7965 -1.0472
B 0.4723 -0.5840 -1.4026
O 1.2660 -0.5538 -2.5149
C 0.0883 0.6944 -0.5699
C -1.4591 0.8835 -0.4360
C -1.3917 0.2454 0.9651
C 0.1227 0.5488 0.9813
C 1.0238 -0.4753 1.6148
Cl 2.7375 -0.1371 1.2026
H 0.2401 -2.4881 -1.6479
H 1.6303 0.3132 -2.6893
H 0.6219 1.5708 -0.9396
H -1.7223 1.9388 -0.3862
H -2.0906 0.3933 -1.1734
H -2.0006 0.6805 1.7542
H -1.5709 -0.8272 0.9141
H 0.3126 1.5258 1.4275
H 0.8124 -1.4747 1.2480
H 0.9549 -0.4578 2.6994

19
OB(O)[C@H]1CC[C@H]1CCl conformer 3, 1.02 kJ/mol
O 1.0682 -0.6445 -2.2654
B -0.1306 -0.6552 -1.6141
O -1.0298 -1.6279 -1.9502
C -0.4367 0.4858 -0.5769
C -1.4914 0.2634 0.5430
C -0.5230 0.9010 1.5652
C 0.6135 0.8586 0.5158
C 1.7145 -0.1409 0.7723
Cl 1.0805 -1.7997 1.0480
H 1.1412 -1.3791 -2.8792
H -1.8275 -1.5908 -1.4218
H -0.6816 1.3883 -1.1443
H -1.6686 -0.7910 0.7550
H -2.4479 0.7656 0.4127
H -0.8011 1.9194 1.8282
H -0.3467 0.3338 2.4773
H 1.1080 1.8171 0.3490
H 2.3815 -0.2197 -0.0807
H 2.2774 0.1160 1.6661

19
OB(O)[C@H]1CC[C@H]1CCl conformer 4, 13.80 kJ/mol
O -1.7713 -1.7529 0.0465
B -1.6370 -0.3906 -0.0439
O -2.5700 0.4952 0.4156
C -0.3756 0.1755 -0.7842
C 0.1209 1.6096 -0.4607
C 1.5717 1.0822 -0.3885
C 1.0466 -0.3727 -0.4452
C 1.1930 -1.1788 0.8221
Cl 0.4666 -0.3539 2.2454
H -2.5597 -2.0537 0.4999
H -3.3273 0.1033 0.8514
H -0.5464 0.0645 -1.8589
H -0.2463 1.9671 0.4981
H -0.0763 2.3649 -1.2178
H 2.1628 1.3392 -1.2654
H 2.1343 1.3453 0.5058
H 1.4902 -0.9789 -1.2375
H 0.6836 -2.1344 0.7469
H 2.2404 -1.3310 1.0703

O/N=C/C[C@]1(O)CCCS1

| conformer | shape | ΔE (kJ/mol) |
| --- | --- | --- |
| 1 | H11-O1-N2-C3 178°; N2-C3-C4-C5 10°; C3-C4-C5-O6 -61°; C4-C5-O6-H15 64°; hydrogen bond O6-H···N2 2.10 Å | 0.00 |
| 2 | H11-O1-N2-C3 -178°; N2-C3-C4-C5 97°; C3-C4-C5-O6 -67°; C4-C5-O6-H15 51° | 3.49 |
| 3 | H11-O1-N2-C3 -179°; N2-C3-C4-C5 118°; C3-C4-C5-O6 57°; C4-C5-O6-H15 110° | 3.59 |
| 4 | H11-O1-N2-C3 179°; N2-C3-C4-C5 -110°; C3-C4-C5-O6 177°; C4-C5-O6-H15 94° | 4.17 |
| 5 | H11-O1-N2-C3 178°; N2-C3-C4-C5 17°; C3-C4-C5-O6 -63°; C4-C5-O6-H15 58°; hydrogen bond O6-H···N2 2.06 Å | 5.59 |